Computed bond dissociation enthalpy by substituent (isolated molecules, 298.15 K, ±0.02 eV)

substituent      molecule                   product                             bond dissociation enthalpy (eV)
dimethylamino    CN(C)C(N)C(=O)OCCN         CN(C)C(N)C(=O)O[CH]CN + [H]         4.240
nitro            NCCOC(=O)C(N)[N+](=O)[O-]  NC[CH]OC(=O)C(N)[N+](=O)[O-] + [H]  4.306
carbamoyl        NCCOC(=O)C(N)C(N)=O        NC[CH]OC(=O)C(N)C(N)=O + [H]        4.386
acetoxy          CC(=O)OC(N)C(=O)OCCN       CC(=O)OC(N)C(=O)O[CH]CN + [H]       4.342
formyl           NCCOC(=O)C(N)C=O           NC[CH]OC(=O)C(N)C=O + [H]           4.317
amino            NCCOC(=O)C(N)N             NC[CH]OC(=O)C(N)N + [H]             4.292
tert-butyl       CC(C)(C)C(N)C(=O)OCCN      CC(C)(C)C(N)C(=O)O[CH]CN + [H]      4.318
hydroxymethyl    NCCOC(=O)C(N)CO            NC[CH]OC(=O)C(N)CO + [H]            4.427
carboxy          NCCOC(=O)C(N)C(=O)O        NC[CH]OC(=O)C(N)C(=O)O + [H]        4.387
aminomethyl      NCCOC(=O)C(N)CN            NC[CH]OC(=O)C(N)CN + [H]            4.257
fluoro           NCCOC(=O)C(N)F             NC[CH]OC(=O)C(N)F + [H]             4.281
acetyl           CC(=O)C(N)C(=O)OCCN        CC(=O)C(N)C(=O)O[CH]CN + [H]        4.312
vinyl            C=CC(N)C(=O)OCCN           C=CC(N)C(=O)O[CH]CN + [H]           4.290
H                NCCOC(=O)CN                NC[CH]OC(=O)CN + [H]                4.309
methylthio       CSC(N)C(=O)OCCN            CSC(N)C(=O)O[CH]CN + [H]            4.276
phenyl           NCCOC(=O)C(N)c1ccccc1      NC[CH]OC(=O)C(N)c1ccccc1 + [H]      4.281
methoxycarbonyl  COC(=O)C(N)C(=O)OCCN       COC(=O)C(N)C(=O)O[CH]CN + [H]       4.342
methylsulfonyl   CS(=O)(=O)C(N)C(=O)OCCN    CS(=O)(=O)C(N)C(=O)O[CH]CN + [H]    4.329
bromo            NCCOC(=O)C(N)Br            NC[CH]OC(=O)C(N)Br + [H]            4.276
benzyl           NCCOC(=O)C(N)Cc1ccccc1     NC[CH]OC(=O)C(N)Cc1ccccc1 + [H]     4.269

substituent      molecule                product                         bond dissociation enthalpy (eV)
trifluoromethyl  N#CC(O)(CS)C(F)(F)F     N#CC([O])(CS)C(F)(F)F + [H]     4.848
propynyl         CC#CC(O)(C#N)CS         CC#CC([O])(C#N)CS + [H]         4.818
2-hydroxyethyl   N#CC(O)(CS)CCO          N#CC([O])(CS)CCO + [H]          4.819
H                N#CC(O)CS               N#CC([O])CS + [H]               4.783
4-methylphenyl   Cc1ccc(C(O)(C#N)CS)cc1  Cc1ccc(C([O])(C#N)CS)cc1 + [H]  4.781
cyclobutyl       N#CC(O)(CS)C1CCC1       N#CC([O])(CS)C1CCC1 + [H]       4.767
methylthio       CSC(O)(C#N)CS           CSC([O])(C#N)CS + [H]           4.486

substituent      molecule                      product                           bond dissociation enthalpy (eV)
acetyl           CC(=O)c1ccc(Br)nc1            CC(=O)c1[c]nc(Br)cc1 + [H]        4.652
ethyl            CCc1ccc(Br)nc1                CCc1[c]nc(Br)cc1 + [H]            4.682
isopropyl        CC(C)c1ccc(Br)nc1             CC(C)c1[c]nc(Br)cc1 + [H]         4.663
acetoxy          CC(=O)Oc1ccc(Br)nc1           CC(=O)Oc1[c]nc(Br)cc1 + [H]       4.723
methoxycarbonyl  COC(=O)c1ccc(Br)nc1           COC(=O)c1[c]nc(Br)cc1 + [H]       4.737
trifluoromethyl  FC(F)(F)c1ccc(Br)nc1          FC(F)(F)c1[c]nc(Br)cc1 + [H]      4.736
tert-butyl       CC(C)(C)c1ccc(Br)nc1          CC(C)(C)c1[c]nc(Br)cc1 + [H]      4.624
methylthio       CSc1ccc(Br)nc1                CSc1[c]nc(Br)cc1 + [H]            4.653
carbamoyl        NC(=O)c1ccc(Br)nc1            NC(=O)c1[c]nc(Br)cc1 + [H]        4.588
benzyl           Brc1ccc(Cc2ccccc2)cn1         Brc1ccc(Cc2ccccc2)[c]n1 + [H]     4.694
vinyl            C=Cc1ccc(Br)nc1               C=Cc1[c]nc(Br)cc1 + [H]           4.663
phenyl           Brc1ccc(-c2ccccc2)cn1         Brc1ccc(-c2ccccc2)[c]n1 + [H]     4.672
bromo            Brc1ccc(Br)nc1                Brc1[c]nc(Br)cc1 + [H]            4.751
carboxy          O=C(O)c1ccc(Br)nc1            O=C(O)c1[c]nc(Br)cc1 + [H]        4.743
dimethylamino    CN(C)c1ccc(Br)nc1             CN(C)c1[c]nc(Br)cc1 + [H]         4.580
mercapto         Sc1ccc(Br)nc1                 Sc1[c]nc(Br)cc1 + [H]             4.689
nitro            O=[N+]([O-])c1ccc(Br)nc1      O=[N+]([O-])c1[c]nc(Br)cc1 + [H]  4.789
methyl           Cc1ccc(Br)nc1                 Cc1[c]nc(Br)cc1 + [H]             4.682
cyclopropyl      Brc1ccc(C2CC2)cn1             Brc1ccc(C2CC2)[c]n1 + [H]         4.652
H                Brc1ccccn1 (2-bromopyridine)  Brc1ccc[c]n1 + [H]                4.699